Vibrations, calculated (gas phase, harmonic):

N#C[C@](N)([SiH3])CS, C3H8N2SSi

Harmonic vibrations (cm^-1): 100, 128, 139, 165, 193, 241, 275, 297, 337, 391, 477, 563, 621, 644, 691, 730, 804, 881, 926, 931, 956, 958, 978, 1092, 1162, 1247, 1295, 1327, 1457, 1651, 2259, 2264, 2276, 2283, 2695, 3069, 3132, 3474, 3576
Zero-point energy: 66.7 kcal/mol
Entropy at 298.15 K (vibrations below 60 cm^-1 counted as 60): 394.7 J/(mol K)
Rotational constants (GHz): 2.400, 1.248, 1.027

N#C[C@](N)([SiH3])Cc1ccc(C(F)(F)F)cc1, C10H11F3N2Si

Harmonic vibrations (cm^-1): 5, 37, 42, 67, 110, 130, 146, 158, 174, 193, 243, 264, 304, 317, 350, 384, 413, 414, 422, 479, 511, 565, 585, 601, 607, 644, 646, 659, 702, 758, 776, 828, 852, 861, 881, 902, 930, 952, 956, 961, 981, 995, 1038, 1053, 1092, 1132, 1156, 1179, 1207, 1210, 1236, 1244, 1289, 1340, 1356, 1358, 1359, 1451, 1482, 1559, 1629, 1661, 1669, 2259, 2264, 2276, 2282, 3050, 3105, 3184, 3191, 3210, 3214, 3480, 3572
Zero-point energy: 120.9 kcal/mol
Entropy at 298.15 K (vibrations below 60 cm^-1 counted as 60): 533.8 J/(mol K)
Rotational constants (GHz): 1.257, 0.200, 0.190

N#C[C@](N)([SiH3])Cc1ccc(N)cc1, C9H13N3Si

Harmonic vibrations (cm^-1): 39, 61, 74, 124, 141, 166, 182, 190, 263, 282, 290, 321, 355, 380, 410, 420, 480, 492, 525, 572, 618, 633, 650, 653, 697, 744, 786, 833, 841, 852, 881, 894, 931, 952, 956, 959, 962, 976, 1034, 1046, 1099, 1146, 1155, 1202, 1238, 1242, 1291, 1309, 1350, 1356, 1363, 1472, 1479, 1559, 1632, 1655, 1658, 1675, 2257, 2261, 2271, 2278, 3044, 3097, 3168, 3172, 3184, 3190, 3476, 3569, 3570, 3672
Zero-point energy: 128.3 kcal/mol
Entropy at 298.15 K (vibrations below 60 cm^-1 counted as 60): 485.6 J/(mol K)
Rotational constants (GHz): 1.642, 0.369, 0.335

N#C[C@H](N)CO, C3H6N2O

Harmonic vibrations (cm^-1): 132, 154, 231, 280, 324, 462, 514, 535, 571, 846, 917, 967, 1036, 1104, 1152, 1180, 1295, 1296, 1381, 1410, 1445, 1518, 1666, 2284, 3005, 3090, 3122, 3510, 3601, 3775
Zero-point energy: 61.2 kcal/mol
Entropy at 298.15 K (vibrations below 60 cm^-1 counted as 60): 332.6 J/(mol K)
Rotational constants (GHz): 7.332, 2.286, 1.850